**Conformers (computed, isolated molecules, atoms numbered as in the SMILES, hydrogens last, machine-learned potential, ±0.004 eV)**

CN(CN)[C@H]1C[C@@H](S(C)(=O)=O)C[C@@H]1B(O)O:

conformer	shape	energy above the lowest (eV)
1	C1-N2-C3-N4 72°; N2-C3-N4-H22 72°; C1-N2-C5-C6 75°; C6-C7-S8-C9 -63°; C12-C13-B14-O15 -150°; hydrogen bond O15-H···N2 1.93 Å	0.000
2	C1-N2-C3-N4 68°; N2-C3-N4-H22 -65°; C1-N2-C5-C6 58°; C6-C7-S8-C9 -171°; C12-C13-B14-O15 -103°; hydrogen bond O15-H···N4 1.90 Å	0.048
3	C1-N2-C3-N4 -68°; N2-C3-N4-H22 -49°; C1-N2-C5-C6 -52°; C6-C7-S8-C9 -64°; C12-C13-B14-O15 -54°	0.073
4	C1-N2-C3-N4 68°; N2-C3-N4-H22 -72°; C1-N2-C5-C6 -175°; C6-C7-S8-C9 -62°; C12-C13-B14-O15 -72°	0.103
5	C1-N2-C3-N4 -68°; N2-C3-N4-H22 -156°; C1-N2-C5-C6 -180°; C6-C7-S8-C9 66°; C12-C13-B14-O15 -73°	0.253

CN(CN)C1CCCCC1:

conformer	shape	energy above the lowest (eV)
1	C1-N2-C3-N4 -68°; N2-C3-N4-H16 59°; C1-N2-C5-C6 -60°; N2 on C5 equatorial	0.000
2	C1-N2-C3-N4 162°; N2-C3-N4-H16 73°; C1-N2-C5-C6 51°; N2 on C5 equatorial	0.007
3	C1-N2-C3-N4 75°; N2-C3-N4-H16 48°; C1-N2-C5-C6 75°; N2 on C5 equatorial	0.008
4	C1-N2-C3-N4 69°; N2-C3-N4-H16 -174°; C1-N2-C5-C6 59°; N2 on C5 equatorial	0.019
5	C1-N2-C3-N4 70°; N2-C3-N4-H16 -78°; C1-N2-C5-C6 61°; N2 on C5 axial	0.052

CN(CN)[C@H]1CCCC[C@H]1B(O)O:

conformer	shape	energy above the lowest (eV)
1	C1-N2-C3-N4 -65°; N2-C3-N4-H19 155°; C1-N2-C5-C6 173°; C9-C10-B11-O12 -29°; C10-B11-O12-H31 -177°; N2 on C5 equatorial; B11 on C10 axial; hydrogen bond O13-H···N2 1.84 Å	0.000
2	C1-N2-C3-N4 -72°; N2-C3-N4-H19 -74°; C1-N2-C5-C6 43°; C9-C10-B11-O12 156°; C10-B11-O12-H31 -3°; N2 on C5 equatorial; B11 on C10 axial; hydrogen bond O12-H···N2 1.82 Å	0.006
3	C1-N2-C3-N4 65°; N2-C3-N4-H19 73°; C1-N2-C5-C6 178°; C9-C10-B11-O12 152°; C10-B11-O12-H31 -1°; N2 on C5 equatorial; B11 on C10 axial; hydrogen bond O12-H···N2 1.86 Å	0.175
4	C1-N2-C3-N4 148°; N2-C3-N4-H19 -89°; C1-N2-C5-C6 145°; C9-C10-B11-O12 -48°; C10-B11-O12-H31 -179°; N2 on C5 equatorial; B11 on C10 axial; hydrogen bond O13-H···N4 1.92 Å	0.181

CN(CN)[C@H]1CCCC[C@@H]1B(O)O:

conformer	shape	energy above the lowest (eV)
1	C1-N2-C3-N4 -70°; N2-C3-N4-H19 -66°; C1-N2-C5-C6 -62°; C9-C10-B11-O12 119°; C10-B11-O12-H31 180°; N2 on C5 equatorial; B11 on C10 equatorial	0.000
2	C1-N2-C3-N4 -70°; N2-C3-N4-H19 72°; C1-N2-C5-C6 -56°; C9-C10-B11-O12 -57°; C10-B11-O12-H31 -179°; N2 on C5 equatorial; B11 on C10 equatorial	0.067
3	C1-N2-C3-N4 68°; N2-C3-N4-H19 68°; C1-N2-C5-C6 -75°; C9-C10-B11-O12 -61°; C10-B11-O12-H31 178°; N2 on C5 equatorial; B11 on C10 equatorial	0.068
4	C1-N2-C3-N4 78°; N2-C3-N4-H19 -73°; C1-N2-C5-C6 72°; C9-C10-B11-O12 126°; C10-B11-O12-H31 -1°; N2 on C5 equatorial; B11 on C10 equatorial	0.075
5	C1-N2-C3-N4 -74°; N2-C3-N4-H19 69°; C1-N2-C5-C6 154°; C9-C10-B11-O12 -56°; C10-B11-O12-H31 0°; N2 on C5 equatorial; B11 on C10 equatorial	0.169

CN(CN)c1c(C(C)(C)C)cncc1S(N)(=O)=O:

conformer	shape	energy above the lowest (eV)
1	C1-N2-C3-N4 -63°; N2-C3-N4-H24 137°; C1-N2-C5-C6 -67°; C5-C6-C7-C8 -150°; C13-C14-S15-N16 130°; hydrogen bond N4-H···O17 2.15 Å; hydrogen bond N16-H···N4 2.16 Å	0.000
2	C1-N2-C3-N4 -64°; N2-C3-N4-H24 137°; C1-N2-C5-C6 -70°; C5-C6-C7-C8 -152°; C13-C14-S15-N16 130°; hydrogen bond N4-H···O18 2.15 Å; hydrogen bond N16-H···N4 2.19 Å	0.005
3	C1-N2-C3-N4 -56°; N2-C3-N4-H24 116°; C1-N2-C5-C6 -78°; C5-C6-C7-C8 -17°; C13-C14-S15-N16 -110°; hydrogen bond N4-H···O18 2.15 Å; hydrogen bond N16-H···N4 1.99 Å	0.128
4	C1-N2-C3-N4 -180°; N2-C3-N4-H24 78°; C1-N2-C5-C6 -97°; C5-C6-C7-C8 -176°; C13-C14-S15-N16 16°; hydrogen bond N4-H···O18 2.22 Å	0.137
5	C1-N2-C3-N4 180°; N2-C3-N4-H24 -52°; C1-N2-C5-C6 -99°; C5-C6-C7-C8 -177°; C13-C14-S15-N16 -100°	0.140

CN(CN)c1cc2c(S(=O)(=O)NCc3nnc(F)o3)nsc2nn1:

conformer	shape	energy above the lowest (eV)
1	C1-N2-C3-N4 79°; N2-C3-N4-H30 61°; C1-N2-C5-C6 -169°; C7-C8-S9-O10 -143°; C8-S9-N12-C13 -76°	0.000
2	C1-N2-C3-N4 -72°; N2-C3-N4-H30 168°; C1-N2-C5-C6 167°; C7-C8-S9-O10 8°; C8-S9-N12-C13 76°	0.083
3	C1-N2-C3-N4 -100°; N2-C3-N4-H30 -65°; C1-N2-C5-C6 -5°; C7-C8-S9-O10 2°; C8-S9-N12-C13 53°	0.091
4	C1-N2-C3-N4 -120°; N2-C3-N4-H30 -175°; C1-N2-C5-C6 -176°; C7-C8-S9-O10 22°; C8-S9-N12-C13 -63°	0.143
5	C1-N2-C3-N4 -90°; N2-C3-N4-H30 74°; C1-N2-C5-C6 167°; C7-C8-S9-O10 -72°; C8-S9-N12-C13 -70°	0.225